Reaction enthalpies from bond strengths, calculated (isolated molecules, 298.15 K, bond dissociation enthalpies in kJ/mol, ±2 kJ/mol):

NC(=O)c1ccnc(C(N)=O)c1 + CCl (chloromethane) -> CC(=O)c1cc(C(N)=O)ccn1 + NCl
Broken: C-N in NC(=O)c1ccnc(C(N)=O)c1 443, C-Cl in CCl (chloromethane) 350
Formed: C-C in CC(=O)c1cc(C(N)=O)ccn1 374, N-Cl in NCl 256
ΔH = 793 - 630 = 163 kJ/mol

NC(=O)c1ccnc(C2CC2)c1 + CCl (chloromethane) -> CC(N)=O (acetamide) + Clc1ccnc(C2CC2)c1
Broken: C-C in NC(=O)c1ccnc(C2CC2)c1 414, C-Cl in CCl (chloromethane) 350
Formed: C-C in CC(N)=O (acetamide) 367, C-Cl in Clc1ccnc(C2CC2)c1 403
ΔH = 764 - 770 = -6 kJ/mol

NC(=O)c1ccnc(CO)c1 + O (water) -> NC(=O)c1ccnc(C(O)O)c1 + [H][H] (hydrogen)
Broken: C-H in NC(=O)c1ccnc(CO)c1 331, O-H in O (water) 496
Formed: C-O in NC(=O)c1ccnc(C(O)O)c1 345, H-H in [H][H] (hydrogen) 435
ΔH = 827 - 780 = 47 kJ/mol

NC(=O)c1ccnc(Cc2ccccc2)c1 + CCl (chloromethane) -> CC(=O)c1ccnc(Cc2ccccc2)c1 + NCl
Broken: C-N in NC(=O)c1ccnc(Cc2ccccc2)c1 416, C-Cl in CCl (chloromethane) 350
Formed: C-C in CC(=O)c1ccnc(Cc2ccccc2)c1 361, N-Cl in NCl 256
ΔH = 766 - 617 = 149 kJ/mol